Calculated bond dissociation enthalpies of COC(N)C(CF)Oc1nc(F)no1 (isolated molecules, 298.15 K, ±2 kJ/mol)

bond	radicals formed	bond dissociation enthalpy (kJ/mol)
C-O	COC(N)[CH]CF + [O]c1nc(F)no1	293
C-O	methoxy radical (C[O]) + N[CH]C(CF)Oc1nc(F)no1	341
C-O	methyl radical ([CH3]) + NC([O])C(CF)Oc1nc(F)no1	360
C-C	CO[CH]N + FC[CH]Oc1nc(F)no1	366
C-N	CO[CH]C(CF)Oc1nc(F)no1 + amino radical ([NH2])	367
C-H	CO[C](N)C(CF)Oc1nc(F)no1 + hydrogen atom ([H])	392
C-C	COC(N)[CH]Oc1nc(F)no1 + [CH2]F	393
C-H	[CH2]OC(N)C(CF)Oc1nc(F)no1 + hydrogen atom ([H])	407
C-H	COC(N)C([CH]F)Oc1nc(F)no1 + hydrogen atom ([H])	418
C-H	COC(N)[C](CF)Oc1nc(F)no1 + hydrogen atom ([H])	431
N-H	COC([NH])C(CF)Oc1nc(F)no1 + hydrogen atom ([H])	439
C-F	[CH2]C(Oc1nc(F)no1)C(N)OC + fluorine atom ([F])	470
C-O	COC(N)C([O])CF + Fc1n[c]on1	490
C-F	COC(N)C(CF)Oc1n[c]no1 + fluorine atom ([F])	546